**Proton affinities of C1CC2CSNC2CN1 (calculated, gas phase, 298.15 K, ±0.5 kcal/mol)**

| ion formed | atom | proton affinity (kcal/mol) |
| --- | --- | --- |
| C1CC2CSNC2C[NH2+]1 | N | 226.8 |
| C1CC2CS[NH2+]C2CN1 | N | 225.7 |
| C1CC2C[SH+]NC2CN1 | S | 204.6 |